Calculated conformers (gas phase, atoms numbered as in the SMILES, hydrogens last, from a machine-learned potential, ±0.004 eV)

CS(=O)(=O)[C@H]1SCC[C@@H]1C#N:

conformer,shape,relative energy (eV)
1,C1-S2-C5-S6 54°,0.000
2,C1-S2-C5-S6 170°,0.072
3,C1-S2-C5-S6 165°,0.088
4,C1-S2-C5-S6 -57°,0.116
5,C1-S2-C5-S6 -52°,0.161

CNc1nc(F)cc(N(C)C)n1:

conformer,shape,relative energy (eV)
1,C1-N2-C3-N4 -175°; C7-C8-N9-C10 10°,0.000
2,C1-N2-C3-N4 8°; C7-C8-N9-C10 -169°,0.011
3,C1-N2-C3-N4 8°; C7-C8-N9-C10 11°,0.011

Fc1nc(OC(F)(F)F)no1:

conformer,shape,relative energy (eV)
1,N3-C4-O5-C6 -180°; C4-O5-C6-F7 179°,0.000
2,N3-C4-O5-C6 -1°; C4-O5-C6-F7 -180°,0.016

C=C[C@]12CCN[C@]1(CC)[C@](F)(C(=O)O)O[C@H](Br)[C@@H]2OC:

conformer,shape,relative energy (eV)
1,C1-C2-C3-C4 -4°; N6-C7-C8-C9 61°; C7-C10-C12-O13 -147°; C10-C12-O14-H34 -16°; C16-C18-O19-C20 71°; hydrogen bond O14-H···N6 1.76 Å,0.000
2,C1-C2-C3-C4 -55°; N6-C7-C8-C9 -46°; C7-C10-C12-O13 -105°; C10-C12-O14-H34 -178°; C16-C18-O19-C20 90°,0.019
3,C1-C2-C3-C4 -104°; N6-C7-C8-C9 -38°; C7-C10-C12-O13 45°; C10-C12-O14-H34 8°; C16-C18-O19-C20 72°; hydrogen bond N6-H···O13 2.10 Å; hydrogen bond O14-H···O15 2.05 Å,0.027
4,C1-C2-C3-C4 20°; N6-C7-C8-C9 -39°; C7-C10-C12-O13 -128°; C10-C12-O14-H34 175°; C16-C18-O19-C20 71°,0.028
5,C1-C2-C3-C4 -95°; N6-C7-C8-C9 -46°; C7-C10-C12-O13 75°; C10-C12-O14-H34 179°; C16-C18-O19-C20 87°,0.051

C=C[C@]12CCN[C@]1(CC)[C@@](F)(C(=O)O)O[C@H](Br)[C@H]2OC:

conformer,shape,relative energy (eV)
1,C1-C2-C3-C4 7°; N6-C7-C8-C9 -35°; C7-C10-C12-O13 97°; C10-C12-O14-H34 178°; C16-C18-O19-C20 -84°,0.000
2,C1-C2-C3-C4 10°; N6-C7-C8-C9 -39°; C7-C10-C12-O13 85°; C10-C12-O14-H34 180°; C16-C18-O19-C20 -77°,0.002
3,C1-C2-C3-C4 -59°; N6-C7-C8-C9 -41°; C7-C10-C12-O13 84°; C10-C12-O14-H34 -180°; C16-C18-O19-C20 -142°,0.089
4,C1-C2-C3-C4 -82°; N6-C7-C8-C9 -34°; C7-C10-C12-O13 -69°; C10-C12-O14-H34 -179°; C16-C18-O19-C20 -84°,0.089
5,C1-C2-C3-C4 -57°; N6-C7-C8-C9 -42°; C7-C10-C12-O13 82°; C10-C12-O14-H34 -4°; C16-C18-O19-C20 -76°,0.099

CC(C)(C)c1ccc(C(=O)O)cn1:

conformer,shape,relative energy (eV)
1,C1-C2-C5-C6 0°; C7-C8-C9-O10 0°; C8-C9-O11-H25 -180°,0.000
2,C1-C2-C5-C6 0°; C7-C8-C9-O10 179°; C8-C9-O11-H25 -180°,0.009
3,C1-C2-C5-C6 180°; C7-C8-C9-O10 180°; C8-C9-O11-H25 -180°,0.049
4,C1-C2-C5-C6 1°; C7-C8-C9-O10 14°; C8-C9-O11-H25 6°,0.262
5,C1-C2-C5-C6 176°; C7-C8-C9-O10 -15°; C8-C9-O11-H25 -6°,0.296